# Calculated conformers of C[Si](C)(C)[C@]1(Cn2nnc(O)n2)CC[C@@](C(N)=O)([N+](=O)[O-])CS1 (gas phase, atoms numbered as in the SMILES, hydrogens last, ±0.4 kJ/mol)

conformer: shape, relative energy (kJ/mol)
1: C1-Si2-C5-C6 -46°; Si2-C5-C6-N7 -55°; C5-C6-N7-N8 -78°; N9-C10-O11-H35 0°; C14-C15-C16-N17 90°; hydrogen bond N17-H···O20 2.10 Å, 0.0
2: C1-Si2-C5-C6 -166°; Si2-C5-C6-N7 -55°; C5-C6-N7-N8 -78°; N9-C10-O11-H35 -1°; C14-C15-C16-N17 159°; hydrogen bond N17-H···O21 2.11 Å, 1.5
3: C1-Si2-C5-C6 74°; Si2-C5-C6-N7 -54°; C5-C6-N7-N8 107°; N9-C10-O11-H35 180°; C14-C15-C16-N17 162°; hydrogen bond N17-H···O20 2.11 Å, 3.1
4: C1-Si2-C5-C6 -164°; Si2-C5-C6-N7 -62°; C5-C6-N7-N8 -75°; N9-C10-O11-H35 -179°; C14-C15-C16-N17 37°; Si2 on C5 equatorial; C6 on C5 axial; C16 on C15 axial; N19 on C15 equatorial, 4.1
5: C1-Si2-C5-C6 -55°; Si2-C5-C6-N7 -167°; C5-C6-N7-N8 -82°; N9-C10-O11-H35 3°; C14-C15-C16-N17 -115°; Si2 on C5 equatorial; C6 on C5 axial; C16 on C15 axial; N19 on C15 equatorial, 5.2